## Electron affinities of radicals, computed (gas phase, 298.15 K, ±0.5 kcal/mol)

| radical | anion | electron affinity (kcal/mol) |
| --- | --- | --- |
| C=Cc1cccc(S(=O)(=O)[N]CC(C)(C)C)c1 | C=Cc1cccc(S(=O)(=O)[N-]CC(C)(C)C)c1 | 75.2 |
| [O]c1cccc(Br)c1 | [O-]c1cccc(Br)c1 | 61.6 |
| C=C[C]1CC(O)OC1=O | C=C[C-]1CC(O)OC1=O | 46.9 |